Bonds broken and formed (calculated, isolated molecules, 298.15 K, bond dissociation enthalpies in kJ/mol, ±2 kJ/mol)

FC(F)C=CC1CC1 + ClCl (chlorine) → ClC1CC1 (chlorocyclopropane) + FC(F)C=CCl; broken C-C in FC(F)C=CC1CC1 466.5, Cl-Cl in ClCl (chlorine) 242.0; formed C-Cl in ClC1CC1 (chlorocyclopropane) 383.8, C-Cl in FC(F)C=CCl 395.1; ΔH 708.5 - 778.9 = -70.4 kJ/mol

FC=Cc1ccccc1 + CCl (chloromethane) → CC=CF + Clc1ccccc1 (chlorobenzene); broken C-C in FC=Cc1ccccc1 499.0, C-Cl in CCl (chloromethane) 349.7; formed C-C in CC=CF 440.7, C-Cl in Clc1ccccc1 (chlorobenzene) 405.4; ΔH 848.7 - 846.1 = 2.6 kJ/mol

FCC=CC(F)(F)F + ClCl (chlorine) → Cl (hydrogen chloride) + FC(Cl)C=CC(F)(F)F; broken H-C in FCC=CC(F)(F)F 354.7, Cl-Cl in ClCl (chlorine) 242.0; formed H-Cl in Cl (hydrogen chloride) 431.1, C-Cl in FC(Cl)C=CC(F)(F)F 286.3; ΔH 596.7 - 717.4 = -120.7 kJ/mol